**Tautomeric equilibria (calculated, gas phase, 298.15 K, ±0.4 kcal/mol)**

tautomer A           tautomer B           ΔH (A to B) (kcal/mol)  ΔG (A to B) (kcal/mol)  B at equilibrium (%)
C=COC(=O)CC1CC1      C=COC(O)=CC1CC1      25.0                    25.1                    <1
C=COC(=O)CC1CO1      C=COC(O)=CC1CO1      20.3                    20.8                    <1
C=COC(=O)CCC         C=COC(O)=CCC         25.4                    25.1                    <1
C=COC(=O)CCC(=O)O    C=COC(=O)CC=C(O)O    22.8                    23.4                    <1
C=COC(=O)CCC(=O)O    C=COC(O)=CCC(=O)O    25.6                    25.1                    <1
C=COC(=O)CCC(=O)O    C=COC(O)=CC=C(O)O    46.8                    47.1                    <1
C=COC(=O)CCC(C)=O    C=COC(O)=CC=C(C)O    32.5                    32.7                    <1
C=COC(=O)CCC(C)=O    C=COC(O)=CCC(=C)O    37.0                    37.7                    <1
C=COC(=O)CCC(C)=O    C=COC(=O)CC=C(C)O    9.7                     10.6                    <1
C=COC(=O)CCC(C)=O    C=COC(O)=CCC(C)=O    23.3                    23.7                    <1
C=COC(=O)CCN         C=COC(O)=CCN         21.6                    21.8                    <1
C=COC(=O)CCO         C=COC(O)=CCO         24.8                    24.7                    <1
C=COC(=O)CCl         C=COC(O)=CCl         22.6                    23.1                    <1
C=COC(=O)CN          C=COC(O)C=N          20.3                    20.7                    <1
C=COC(=O)CN          C=COC(O)=CN          24.8                    25.5                    <1
C=COC(=O)COC         C=COC(O)=COC         24.3                    24.3                    <1
C=COC(=O)COc1ccccc1  C=COC(O)=COc1ccccc1  23.4                    22.7                    <1
C=COC(=O)CS          C=COC(O)=CS          21.3                    22.0                    <1
C=COC(=O)CS          C=COC(O)C=S          25.3                    26.4                    <1